Computed vibrations (gas phase, harmonic):

C#C[C@@H]1NO[C@@H]2[C@@H](C=O)[C@@H](F)CC[C@@H]21, C10H12FNO2:

Frequencies (harmonic, cm-1): 69, 77, 86, 102, 116, 178, 201, 234, 263, 282, 325, 343, 368, 481, 499, 515, 557, 615, 650, 673, 694, 714, 747, 786, 851, 878, 891, 903, 953, 995, 1008, 1014, 1035, 1064, 1079, 1082, 1123, 1143, 1155, 1196, 1206, 1239, 1265, 1293, 1307, 1319, 1344, 1350, 1355, 1374, 1395, 1405, 1419, 1426, 1432, 1457, 1493, 1507, 1767, 2179, 2988, 3030, 3033, 3043, 3045, 3062, 3080, 3098, 3106, 3111, 3447, 3461
Zero-point energy: 5.702 eV
Entropy at 298.15 K (vibrations below 60 cm^-1 counted as 60): 465.8 J/(mol K)
Rotational constants (GHz): 1.265, 0.478, 0.452

C#C[C@@H]1NO[C@@H]2[C@H](C=O)[C@@H](F)CC[C@H]21, C10H12FNO2:

Frequencies (harmonic, cm-1): 37, 64, 98, 115, 150, 182, 194, 236, 256, 306, 325, 362, 400, 461, 485, 533, 573, 598, 649, 665, 668, 694, 718, 836, 857, 870, 891, 899, 936, 978, 990, 997, 1039, 1081, 1113, 1114, 1123, 1132, 1140, 1177, 1202, 1251, 1258, 1300, 1303, 1325, 1343, 1360, 1380, 1384, 1394, 1402, 1410, 1423, 1428, 1459, 1483, 1504, 1767, 2180, 2981, 2987, 3034, 3041, 3042, 3051, 3060, 3098, 3102, 3113, 3441, 3463
Zero-point energy: 5.698 eV
Entropy at 298.15 K (vibrations below 60 cm^-1 counted as 60): 464.0 J/(mol K)
Rotational constants (GHz): 1.082, 0.504, 0.480

C#C[C@@H]1NO[C@H]2[C@@H](C=O)[C@@H](F)CC[C@@H]21, C10H12FNO2:

Frequencies (harmonic, cm-1): 41, 71, 87, 129, 149, 170, 201, 233, 255, 281, 338, 347, 380, 438, 474, 508, 558, 587, 650, 668, 689, 758, 769, 793, 828, 875, 887, 926, 933, 981, 991, 1018, 1060, 1079, 1094, 1105, 1138, 1150, 1170, 1200, 1213, 1242, 1247, 1292, 1315, 1328, 1347, 1354, 1365, 1375, 1396, 1409, 1417, 1426, 1446, 1465, 1497, 1507, 1778, 2170, 2952, 2963, 3032, 3043, 3066, 3068, 3078, 3092, 3101, 3128, 3441, 3459
Zero-point energy: 5.705 eV
Entropy at 298.15 K (vibrations below 60 cm^-1 counted as 60): 464.3 J/(mol K)
Rotational constants (GHz): 1.245, 0.528, 0.440

C=CCC(=O)/C=C/[C@@H](O)CO, C8H12O3:

Frequencies (harmonic, cm-1): 22, 40, 66, 74, 122, 133, 168, 233, 265, 289, 321, 351, 398, 436, 483, 559, 582, 625, 686, 788, 836, 888, 901, 928, 943, 948, 967, 999, 1022, 1029, 1076, 1100, 1133, 1175, 1212, 1242, 1262, 1292, 1311, 1324, 1335, 1362, 1383, 1412, 1430, 1455, 1477, 1507, 1685, 1691, 1753, 3040, 3048, 3049, 3118, 3128, 3144, 3148, 3161, 3193, 3240, 3778, 3822
Zero-point energy: 5.182 eV
Entropy at 298.15 K (vibrations below 60 cm^-1 counted as 60): 466.1 J/(mol K)
Rotational constants (GHz): 1.860, 0.518, 0.450

CC(C)[C@@H]1CC[C@@H]([S@@](C)=O)C1=O, C9H16O2S:

Frequencies (harmonic, cm-1): 26, 62, 79, 118, 135, 187, 222, 228, 239, 243, 259, 283, 317, 331, 374, 395, 446, 542, 549, 564, 697, 700, 730, 823, 858, 882, 933, 937, 962, 966, 978, 979, 1000, 1033, 1052, 1100, 1112, 1136, 1169, 1178, 1200, 1219, 1231, 1282, 1295, 1313, 1330, 1345, 1356, 1369, 1386, 1409, 1425, 1464, 1470, 1494, 1498, 1504, 1510, 1516, 1518, 1781, 2987, 3029, 3035, 3042, 3042, 3048, 3049, 3057, 3102, 3109, 3112, 3116, 3120, 3142, 3150, 3163
Zero-point energy: 6.512 eV
Entropy at 298.15 K (vibrations below 60 cm^-1 counted as 60): 479.4 J/(mol K)
Rotational constants (GHz): 1.802, 0.456, 0.400

CC(C)[C@@H]1CC[C@H]([S@](C)=O)C1=O, C9H16O2S:

Frequencies (harmonic, cm-1): 35, 60, 64, 128, 155, 180, 218, 234, 247, 255, 263, 283, 314, 352, 367, 398, 462, 547, 580, 593, 635, 689, 705, 827, 859, 890, 932, 943, 952, 964, 969, 982, 1012, 1033, 1052, 1098, 1108, 1132, 1171, 1189, 1192, 1225, 1231, 1270, 1299, 1312, 1333, 1344, 1355, 1370, 1386, 1409, 1426, 1462, 1472, 1492, 1498, 1504, 1510, 1515, 1516, 1778, 2986, 3029, 3036, 3041, 3044, 3053, 3060, 3098, 3101, 3110, 3113, 3116, 3116, 3123, 3150, 3161
Zero-point energy: 6.516 eV
Entropy at 298.15 K (vibrations below 60 cm^-1 counted as 60): 478.0 J/(mol K)
Rotational constants (GHz): 1.454, 0.536, 0.492